**Proton affinities of NS(=O)(=O)c1ccc(C=O)c2c1CCOC2 (computed, isolated molecules, 298.15 K, machine-learned potential, ±3 kJ/mol)**

{"ion_formed": "NS(=O)(=O)c1ccc(C=[OH+])c2c1CCOC2", "atom": "O", "proton_affinity_kj_per_mol": 824}
{"ion_formed": "NS(=O)(=O)c1ccc(C=O)c2c1CC[OH+]C2", "atom": "O", "proton_affinity_kj_per_mol": 819}
{"ion_formed": "NS(=O)(=[OH+])c1ccc(C=O)c2c1CCOC2", "atom": "O", "proton_affinity_kj_per_mol": 800}